# Geometry, computed (gas phase, Å, at the energy minimum)

38
C15H20N2O
H -3.440 3.283 0.482
C -1.369 -1.049 -2.515
H 0.564 2.154 1.602
H -2.291 2.030 0.898
H 1.243 1.152 3.571
H -1.078 -1.390 -3.508
N -3.050 2.371 0.325
H 3.412 -2.499 1.075
H -1.686 -1.929 -1.948
H -0.721 -0.171 0.951
H 2.827 -1.538 -0.922
H 2.245 0.102 -1.030
C 1.715 0.344 3.028
C -2.404 0.555 -1.123
H 0.127 -1.839 -0.230
C 2.461 -0.608 3.715
H 0.416 0.152 -2.509
C 0.674 -1.387 -1.061
C -0.207 -0.365 -1.773
H -2.304 0.767 -3.252
C 0.709 1.296 0.942
C 2.179 -0.757 0.927
H 3.656 -2.382 3.526
H 1.218 1.666 0.050
C 1.565 0.281 1.645
N -0.604 0.752 0.553
C 3.069 -1.637 3.008
H -3.472 -0.442 -2.746
C 2.927 -1.702 1.626
C -3.189 1.836 -0.917
C -2.494 -0.022 -2.524
H -0.604 1.713 -1.255
H 2.567 -0.544 4.788
C 2.044 -0.867 -0.568
H 0.847 -2.198 -1.772
O -3.891 2.326 -1.783
C -0.891 0.729 -0.875
H -2.772 -0.185 -0.402
SMILES: NC(=O)[C@H]1CC[C@@H]2CCc3ccccc3CN[C@@H]21

25
C9H6F3N3O3S
C -0.208 -0.607 0.891
H -2.613 1.314 3.204
S -0.997 0.795 -1.349
C 0.573 -2.532 -0.203
C -1.943 0.774 2.552
O 0.706 -1.204 0.031
C -1.880 1.101 1.203
C -1.019 0.398 0.369
N 1.254 2.354 -1.082
F 1.049 -3.265 0.805
F -0.684 -2.894 -0.397
C 2.651 1.334 -2.383
N 2.539 2.362 -1.574
C 0.656 1.324 -1.619
H 1.261 -0.202 -2.942
C -1.134 -0.235 3.062
H 0.400 -1.691 2.629
F 1.281 -2.810 -1.283
N 1.488 0.643 -2.445
H 3.536 1.068 -2.932
C -0.251 -0.925 2.236
O -1.118 -0.402 -2.126
H -2.485 1.889 0.780
H -1.175 -0.480 4.113
O -1.885 1.891 -1.541
SMILES: O=S(=O)(c1nnc[nH]1)c1ccccc1OC(F)(F)F

8
C3H3NS
H -1.714 0.600 0.402
C -0.844 0.452 -0.229
H -1.120 -0.111 -1.121
N 2.383 -0.734 -0.848
C 0.219 -0.286 0.524
S 0.105 -0.793 2.058
C 1.426 -0.542 -0.222
H -0.455 1.415 -0.564
SMILES: CC(=S)C#N

25
C11H11ClO2
O -0.623 -1.074 2.874
H 1.785 -1.846 -0.840
C 0.715 2.946 2.101
H -0.472 -0.290 3.466
H 0.078 3.388 1.336
Cl 0.354 0.086 -5.040
C 0.960 -1.420 -1.396
C -1.341 -0.761 -1.531
H 1.722 2.880 1.688
C -0.292 -1.312 -0.795
C -0.505 -1.746 0.625
H -2.319 -0.669 -1.078
H 0.189 -2.546 0.892
H 0.723 3.571 2.988
H -1.508 -2.155 0.758
C 0.225 1.570 2.452
H -1.965 0.096 -3.406
C 0.075 0.609 1.381
C 0.107 -0.447 -3.411
C -1.151 -0.327 -2.837
C -0.336 -0.660 1.648
H 2.139 -1.080 -3.168
C 1.169 -0.992 -2.702
O -0.028 1.282 3.630
H 0.298 0.896 0.367
SMILES: CC(=O)/C=C(\O)Cc1ccc(Cl)cc1

27
C12H13NO
H 2.534 -3.012 1.625
H -2.810 0.389 -1.808
C -1.010 -0.500 -1.045
H 1.917 1.730 1.490
O -2.661 2.716 -0.918
C 2.069 -0.297 0.875
C 2.198 -3.425 0.686
H 1.617 -2.698 -1.307
C 0.340 1.004 0.279
C -2.484 4.003 -0.366
H -2.437 3.963 0.724
C -1.687 1.798 -0.656
H 2.846 -4.174 0.258
C 0.144 -0.271 -0.280
C 1.468 -2.506 -0.252
H -0.379 3.027 0.551
H -1.578 4.476 -0.750
C -1.910 0.527 -1.228
C -0.562 2.061 0.106
H -1.194 -1.471 -1.483
H 0.362 -4.434 -0.065
C 1.259 -1.091 0.111
H 3.004 -0.529 1.353
C 0.715 -3.580 0.493
N 1.518 0.966 0.980
H 0.071 -3.253 1.296
H -3.350 4.583 -0.669
SMILES: COc1ccc2c(C3CC3)c[nH]c2c1

26
C11H14O
H 1.717 0.727 -2.015
H -0.084 -0.641 -2.009
C -0.235 -0.908 -0.972
C 0.491 1.431 -0.351
H 2.172 2.312 -1.388
C -0.199 -0.352 1.360
H -0.861 -2.903 -1.452
H 2.581 0.850 -0.481
C 0.011 0.036 0.032
H -0.220 3.092 -1.540
H -1.510 2.183 -0.741
H -0.798 -1.926 2.703
H 1.461 1.916 1.538
H 1.046 3.305 0.537
C -0.637 -1.630 1.676
C -0.878 -2.556 0.665
C 1.820 1.319 -1.106
O -1.553 -4.333 2.097
H -0.714 1.520 -2.170
C -1.346 -3.919 0.979
H -1.504 -4.569 0.100
H -0.218 2.465 1.430
H -0.019 0.348 2.162
C 0.705 2.324 0.867
C -0.554 2.093 -1.257
C -0.674 -2.186 -0.663
SMILES: CC(C)(C)c1ccc(C=O)cc1